Calculated conformers of CC(=O)COC(=O)c1cccc(C=O)c1 (gas phase, atoms numbered as in the SMILES, hydrogens last, ±0.1 kcal/mol)

conformer: shape | energy above the lowest (kcal/mol)
1: C1-C2-C4-O5 -172°; C2-C4-O5-C6 72°; C4-O5-C6-O7 6°; O5-C6-C8-C9 3°; C11-C12-C13-O14 -1° | 0.00
2: C1-C2-C4-O5 173°; C2-C4-O5-C6 -73°; C4-O5-C6-O7 -7°; O5-C6-C8-C9 173°; C11-C12-C13-O14 0° | 0.03
3: C1-C2-C4-O5 -4°; C2-C4-O5-C6 -80°; C4-O5-C6-O7 3°; O5-C6-C8-C9 3°; C11-C12-C13-O14 0° | 0.42
4: C1-C2-C4-O5 4°; C2-C4-O5-C6 80°; C4-O5-C6-O7 -2°; O5-C6-C8-C9 177°; C11-C12-C13-O14 0° | 0.45
5: C1-C2-C4-O5 172°; C2-C4-O5-C6 -72°; C4-O5-C6-O7 -6°; O5-C6-C8-C9 -9°; C11-C12-C13-O14 179° | 0.76